**Conformers of C[Si](C)(C)C[C@H](S)C=O, computed (gas phase, atoms numbered as in the SMILES, hydrogens last, ±0.004 eV)**

conformer	shape	ΔE (eV)
1	C1-Si2-C5-C6 -66°; Si2-C5-C6-S7 -173°; C5-C6-S7-H22 178°; C5-C6-C8-O9 -130°	0.000
2	C1-Si2-C5-C6 -175°; Si2-C5-C6-S7 -162°; C5-C6-S7-H22 -60°; C5-C6-C8-O9 16°	0.009
3	C1-Si2-C5-C6 -35°; Si2-C5-C6-S7 -61°; C5-C6-S7-H22 -58°; C5-C6-C8-O9 9°	0.014
4	C1-Si2-C5-C6 -73°; Si2-C5-C6-S7 -173°; C5-C6-S7-H22 -45°; C5-C6-C8-O9 -119°	0.044
5	C1-Si2-C5-C6 66°; Si2-C5-C6-S7 -161°; C5-C6-S7-H22 174°; C5-C6-C8-O9 6°	0.068